Geometry of C[Si](C)(CC(F)F)c1cncc(O[C@H](O)c2conn2)c1, C12H15F2N3O3Si, calculated (gas phase, Å, at the energy minimum):

36
C[Si](C)(CC(F)F)c1cncc(O[C@H](O)c2conn2)c1 C12H15F2N3O3Si
C -1.920 1.457 -1.937
Si -0.123 1.911 -1.767
C 0.146 3.733 -2.060
C 0.938 1.012 -3.056
C 0.642 -0.439 -3.292
F 0.587 -1.123 -2.106
F -0.580 -0.587 -3.878
C 0.476 1.463 -0.050
C 1.394 2.258 0.635
N 1.864 1.989 1.861
C 1.424 0.886 2.453
C 0.506 0.017 1.861
O 0.168 -1.083 2.606
C -0.550 -2.104 1.942
O -1.867 -1.747 1.683
C -0.478 -3.304 2.827
C 0.384 -4.340 2.910
O -0.005 -5.144 3.897
N -1.179 -4.558 4.447
N -1.421 -3.506 3.810
C 0.014 0.311 0.600
H -2.520 2.009 -1.213
H -2.285 1.694 -2.937
H -2.083 0.392 -1.775
H -0.267 4.025 -3.026
H 1.206 3.990 -2.062
H -0.342 4.332 -1.291
H 0.842 1.522 -4.018
H 1.985 1.104 -2.755
H 1.365 -0.956 -3.921
H 1.776 3.168 0.187
H 1.802 0.661 3.442
H -0.084 -2.300 0.975
H -2.359 -1.803 2.510
H 1.267 -4.616 2.365
H -0.724 -0.324 0.133

Rotational constants (GHz): 0.478, 0.144, 0.124